Reaction thermochemistry (computed, gas phase, 298.15 K, ±3 kJ/mol)

reaction,reaction enthalpy (kJ/mol),Gibbs energy of reaction (kJ/mol)
CC(=O)NC1CCC(C2CC2)C1 + [H][H] → CCCC1CCC(NC(C)=O)C1,-150.1,-116.3
CC(=O)NC1CCC(C2CC2)C1 + C → CC + O=CNC1CCC(C2CC2)C1,37.3,40.4